**Geometry of COC[C@H]1C[C@@H]1/C=C/CF, C8H13FO, calculated (gas phase, Å, at the energy minimum)**

Rotational constants (GHz): 3.800, 0.420, 0.393

23
COC[C@H]1C[C@@H]1/C=C/CF
C -1.2151 2.2587 3.0171
C 0.5409 -0.0072 0.7780
O -0.6980 1.7159 1.8251
H -0.4160 2.4761 3.7327
C 0.6710 -1.4895 0.5689
H 1.5343 -1.8441 0.0282
H -0.0241 0.1276 -4.1524
H -0.7191 -0.2408 2.4815
H -1.9267 1.5729 3.4877
H 1.3024 0.6128 0.3245
H 0.7744 0.6559 2.8021
C 0.5697 -1.0601 -2.4786
C 0.6766 -0.6702 -3.9095
H -0.9087 0.3313 -2.0144
H 1.6873 -0.3538 -4.1677
H 1.2144 -1.8648 -2.1457
H -1.7258 3.1819 2.7601
C -0.0229 0.4997 2.0640
F 0.3817 -1.7604 -4.7274
H -1.3927 -0.8254 0.1775
C -0.2628 -0.4537 -1.6316
H 0.3362 -2.1403 1.3633
C -0.3769 -0.7224 -0.1833